## Electron affinities of radicals, computed (isolated molecules, 298.15 K, from a machine-learned potential, ±0.6 kcal/mol)

radical: anion; electron affinity (kcal/mol)
CC(C)c1cccc([N]CCc2ccccc2)c1: CC(C)c1cccc([N-]CCc2ccccc2)c1; 41.8
[CH2]C(=O)c1ccc2nc(OC(C)=O)[nH]c2c1: [CH2-]C(=O)c1ccc2nc(OC(C)=O)[nH]c2c1; 48.1
COC(=O)c1cccc(C=C[CH]C(C)=O)c1: COC(=O)c1cccc(C=C[CH-]C(C)=O)c1; 49.5
[CH2]C(=O)CC=Cc1cccc(C(=O)OC)c1: [CH2-]C(=O)CC=Cc1cccc(C(=O)OC)c1; 50.1
[O]CCCc1ccc(Cl)cc1: [O-]CCCc1ccc(Cl)cc1; 52.0
[CH2]S(=O)(=O)c1ccc(C=O)cn1: [CH2-]S(=O)(=O)c1ccc(C=O)cn1; 63.2
[CH2]C(=O)Oc1nc2ccc(C(C)=O)cc2[nH]1: [CH2-]C(=O)Oc1nc2ccc(C(C)=O)cc2[nH]1; 69.8
CC(=O)OC1=Nc2ccc(C(C)=O)cc2[N]1: CC(=O)Oc1nc2ccc(C(C)=O)cc2[n-]1; 89.0